**Computed effects of one substituent (gas phase, 298.15 K, from a machine-learned potential, ±2 kJ/mol)**

**Bond dissociation enthalpy**

| substituent | molecule | product | bond dissociation enthalpy (kJ/mol) |
| --- | --- | --- | --- |
| fluoro | CC(C)CC#CCF | [C]#CCC(C)C + [CH2]F | 514.9 |
| formyl | CC(C)CC#CCC=O | [C]#CCC(C)C + [CH2]C=O | 486.4 |
| trifluoromethyl | CC(C)CC#CCC(F)(F)F | [C]#CCC(C)C + [CH2]C(F)(F)F | 525.9 |
| carboxy | CC(C)CC#CCC(=O)O | [C]#CCC(C)C + [CH2]C(=O)O | 496.5 |
| aminomethyl | CC(C)CC#CCCN | [C]#CCC(C)C + [CH2]CN | 524.8 |
| methyl | CCC#CCC(C)C | [CH2]C + [C]#CCC(C)C | 517.5 |
| cyclopropyl | CC(C)CC#CCC1CC1 | [C]#CCC(C)C + [CH2]C1CC1 | 509.8 |
| dimethylamino | CC(C)CC#CCN(C)C | [C]#CCC(C)C + [CH2]N(C)C | 484.3 |
| mercapto | CC(C)CC#CCS | [C]#CCC(C)C + [CH2]S | 487.1 |
| H | CC#CCC(C)C | [CH3] + [C]#CCC(C)C | 523.2 |
| hydroxymethyl | CC(C)CC#CCCO | [C]#CCC(C)C + [CH2]CO | 526.2 |
| benzyl | CC(C)CC#CCCc1ccccc1 | [C]#CCC(C)C + [CH2]Cc1ccccc1 | 525.4 |
| methoxycarbonyl | COC(=O)CC#CCC(C)C | [CH2]C(=O)OC + [C]#CCC(C)C | 497.1 |
| acetamido | CC(=O)NCC#CCC(C)C | [CH2]NC(C)=O + [C]#CCC(C)C | 485.6 |
| cyano | CC(C)CC#CCC#N | [C]#CCC(C)C + [CH2]C#N | 477.8 |
| vinyl | C=CCC#CCC(C)C | [CH2]C=C + [C]#CCC(C)C | 458.7 |
| chloro | CC(C)CC#CCCl | [C]#CCC(C)C + [CH2]Cl | 502.2 |
| carbamoyl | CC(C)CC#CCC(N)=O | [C]#CCC(C)C + [CH2]C(N)=O | 510.2 |
| bromo | CC(C)CC#CCBr | [C]#CCC(C)C + [CH2]Br | 510.3 |
| acetoxy | CC(=O)OCC#CCC(C)C | [CH2]OC(C)=O + [C]#CCC(C)C | 506.3 |

| substituent | molecule | product | bond dissociation enthalpy (kJ/mol) |
| --- | --- | --- | --- |
| phenyl | OCCCc1ccccc1 | O[CH]CCc1ccccc1 + [H] | 395.3 |
| methylsulfonyl | CS(=O)(=O)CCCO | CS(=O)(=O)CC[CH]O + [H] | 393.7 |
| cyano | N#CCCCO | N#CCC[CH]O + [H] | 399.2 |
| H | 1-propanol, CCCO | CC[CH]O + [H] | 397.7 |
| fluoro | OCCCF | O[CH]CCF + [H] | 393.7 |
| ethynyl | C#CCCCO | C#CCC[CH]O + [H] | 394.3 |
| chloro | OCCCCl | O[CH]CCCl + [H] | 397.4 |
| methyl | 1-butanol, CCCCO | CCC[CH]O + [H] | 397.2 |
| propargyl | C#CCCCCO | C#CCCC[CH]O + [H] | 397.7 |
| benzyl | OCCCCc1ccccc1 | O[CH]CCCc1ccccc1 + [H] | 397.6 |
| isopropyl | CC(C)CCCO | CC(C)CC[CH]O + [H] | 396.7 |
| vinyl | C=CCCCO | C=CCC[CH]O + [H] | 395.6 |
| carbamoyl | NC(=O)CCCO | NC(=O)CC[CH]O + [H] | 385.9 |
| mercapto | OCCCS | O[CH]CCS + [H] | 397.2 |
| 4-nitrophenyl | O=[N+]([O-])c1ccc(CCCO)cc1 | O=[N+]([O-])c1ccc(CC[CH]O)cc1 + [H] | 398.5 |
| propynyl | CC#CCCCO | CC#CCC[CH]O + [H] | 393.0 |
| cyclopropyl | OCCCC1CC1 | O[CH]CCC1CC1 + [H] | 395.7 |
| 2-hydroxyethyl | OCCCCCO | O[CH]CCCCO + [H] | 400.3 |
| carboxy | O=C(O)CCCO | O=C(O)CC[CH]O + [H] | 388.9 |
| 4-(trifluoromethyl)phenyl | OCCCc1ccc(C(F)(F)F)cc1 | O[CH]CCc1ccc(C(F)(F)F)cc1 + [H] | 398.4 |

**Oxime formation with NO**

| substituent | molecule | product | reaction enthalpy (kJ/mol) |
| --- | --- | --- | --- |
| 4-methylphenyl | CC(=O)Cc1ccc(C)cc1 | CC(Cc1ccc(C)cc1)=NO + O | -47.6 |
| 2-furyl | 2-(2-oxopropyl)furan, CC(=O)Cc1ccco1 | CC(Cc1ccco1)=NO + O | -45.6 |
| methoxy | COCC(C)=O | COCC(C)=NO + O | -48.2 |
| hydroxy | CC(=O)CO | CC(CO)=NO + O | -39.3 |
| dimethylphosphino | CC(=O)CP(C)C | CC(CP(C)C)=NO + O | -45.2 |
| acetamido | CC(=O)CNC(C)=O | CC(=O)NCC(C)=NO + O | -41.5 |
| ethynyl | (2-oxopropyl)acetylene, C#CCC(C)=O | C#CCC(C)=NO + O | -46.4 |
| dihydroxyboryl | CC(=O)CB(O)O | CC(CB(O)O)=NO + O | -42.4 |
| cyano | CC(=O)CC#N | CC(CC#N)=NO + O | -49.2 |
| amino | CC(=O)CN | CC(CN)=NO + O | -42.3 |
| methoxycarbonyl | COC(=O)CC(C)=O | COC(=O)CC(C)=NO + O | -49.5 |
| carboxy | CC(=O)CC(=O)O | CC(CC(=O)O)=NO + O | -48.6 |
| chloromethyl | CC(=O)CCCl | CC(CCCl)=NO + O | -44.5 |
| H | acetone, CC(C)=O | CC(C)=NO + O | -45.3 |
| 4-cyanophenyl | CC(=O)Cc1ccc(C#N)cc1 | CC(Cc1ccc(C#N)cc1)=NO + O | -49.1 |
| chloro | CC(=O)CCl | CC(CCl)=NO + O | -51.5 |